**Geometry (calculated, isolated molecules, Å, at the energy minimum)**

C[C@H](N)[C@H]1C[C@@H]2NCCCC[C@@]2(C#N)CCC1(O)O, C14H25N3O2

44
C[C@H](N)[C@H]1C[C@@H]2NCCCC[C@@]2(C#N)CCC1(O)O C14H25N3O2
C 1.2517 1.6002 -0.8453
C 0.9763 1.1409 1.5340
H -1.4961 -3.2782 1.1953
O 0.6605 -1.7531 2.4514
C -1.2256 3.1983 -1.9257
C 0.3872 -1.5332 0.0882
C -0.6514 -3.8048 0.7570
H 2.5863 -0.0449 2.2969
C -0.8911 -0.7327 0.3761
H 0.0501 -4.0350 1.5542
H 2.6316 0.1525 0.5617
H 1.3382 -2.0023 3.0857
H -1.8335 1.1485 0.2715
C -0.2078 3.0609 0.4666
H 1.5634 -3.2823 -1.6475
N 2.0289 1.5858 -1.7034
H -2.8731 1.8406 -1.8183
C -1.2971 3.6152 -0.4574
C 1.3765 -1.4193 1.2630
H 0.9945 -4.6541 -0.9757
H -0.5678 3.1147 1.4968
H -0.3377 0.4545 -2.1131
C -0.9488 0.6893 -0.1778
H 0.2136 0.9160 2.2818
H -1.2525 4.7028 -0.3845
H -1.0190 -4.7379 0.3270
H -0.1989 3.2355 -2.2949
O 2.4801 -2.2669 1.1347
H -0.7065 -2.8490 -1.1445
C 0.2594 1.6014 0.2408
H 1.5331 2.0032 1.9064
H 0.6763 3.6992 0.4160
H -1.7437 -1.2442 -0.0722
H 2.2305 -3.0071 0.5471
C -1.8432 1.8225 -2.1883
H -1.0626 -0.7200 1.4506
N 1.2148 -3.6853 -0.7862
H -1.7957 3.9187 -2.5170
C 0.0124 -2.9699 -0.3258
H 0.9045 -1.1016 -0.7776
N -1.1953 0.6508 -1.6126
C 1.9592 -0.0168 1.4031
H -2.2813 3.3339 -0.0739
H -1.9003 1.6532 -3.2640

Rotational constants (GHz): 0.682, 0.270, 0.243

C[C@@H](C[C@H](C)N)c1ccnc(S)c1, C10H16N2S

29
C[C@@H](C[C@H](C)N)c1ccnc(S)c1 C10H16N2S
C 2.8268 -0.8094 0.8615
H -2.5513 -0.3052 0.1622
C 0.8115 -0.7024 -0.4385
H -1.9053 3.2668 1.0860
H -2.6285 1.6701 -1.3631
C 1.4648 -1.0800 0.7286
C 1.5697 -0.0600 -1.4170
N -1.6312 1.7943 -1.2244
C -2.0446 2.1932 1.2123
H -3.1133 1.9791 1.1428
C -1.2786 1.4180 0.1470
H -1.4464 2.7787 -1.3708
H -2.0752 -2.5856 -0.6587
H -1.7094 1.9231 2.2141
C -0.6635 -0.9501 -0.6330
H 4.8323 -0.8449 1.9535
H -0.2124 1.6296 0.2608
C -1.0163 -2.4250 -0.4565
H 0.9372 -1.5807 1.5296
S 3.6389 -1.2980 2.3497
H -0.8174 -2.7610 0.5615
H 3.5278 0.6563 -1.9343
H -0.4384 -3.0506 -1.1354
H -0.9086 -0.6479 -1.6512
N 3.5574 -0.2012 -0.0708
H -1.2621 -0.3575 1.3515
H 1.1076 0.2696 -2.3368
C 2.9187 0.1614 -1.1888
C -1.4902 -0.0807 0.3184

Rotational constants (GHz): 1.034, 0.378, 0.375

C[C@H](N)C[C@]12C[C@@]1(CN)CCS2, C9H18N2S

30
C[C@H](N)C[C@]12C[C@@]1(CN)CCS2 C9H18N2S
H -2.6167 1.8459 1.0189
C -0.0138 -0.7726 -0.8869
H 1.2210 -3.6591 0.2003
H -1.5173 1.6304 -1.6805
H -2.4461 0.3391 0.1571
C 0.8500 -2.0270 -0.9676
H 1.0599 -3.7720 -2.2251
C -2.0024 1.3272 0.2796
S 2.0199 0.7688 0.2270
H 0.0959 -0.2183 -1.8237
C 0.4513 -2.8692 -2.1650
C 0.1492 2.4445 1.1675
C -0.5999 1.1751 0.8269
H 0.0716 3.1323 0.3226
H -1.0561 -1.0873 -0.7957
H 0.5826 -2.3124 -3.0922
H -1.8500 3.0051 -0.8854
H 1.8939 -1.7094 -1.0979
N 0.6638 -2.8156 0.2502
H -0.2716 2.9391 2.0457
H 0.9952 -2.2957 1.0534
H 0.3554 0.0252 2.5048
C -0.2789 -0.0599 1.6327
N -2.1299 2.0392 -0.9867
H 1.7857 1.7456 2.4147
C 0.3359 0.1312 0.2668
H -0.5928 -3.1694 -2.0774
H -1.0562 -0.8093 1.7071
C 1.6169 2.0952 1.3984
H 2.2835 2.9333 1.2102

Rotational constants (GHz): 1.111, 0.621, 0.493

C[C@H](N)CO[C@]1(C(C)(C)C)CCC[C@H]1Sc1ccccn1, C17H28N2OS

49
C[C@H](N)CO[C@]1(C(C)(C)C)CCC[C@H]1Sc1ccccn1 C17H28N2OS
H -1.3337 -0.8535 -2.8804
H 1.4515 2.1160 1.4133
N -1.4019 -3.1701 -0.1350
H -1.8531 0.6207 -2.0686
C 0.4458 2.0948 -2.7543
H 1.4878 2.4006 -2.6550
C -1.2014 0.2253 -2.8421
H -0.8595 -3.6981 2.4504
H -3.9155 2.2588 4.1522
C -0.0010 -3.4100 1.8438
H 2.0836 0.2208 -3.8293
H 0.1055 2.4098 -3.7414
H 1.5399 -1.6524 0.4602
C -2.7323 1.9469 2.3980
C -2.9964 1.8575 3.7494
C 0.3922 0.8128 0.0443
C 1.0450 -0.0998 -3.7685
H 0.7203 -2.9170 2.4961
C -0.9040 0.7508 4.0096
H 1.0198 -1.1823 -3.6553
H -3.4283 2.4132 1.7149
H 0.4454 -4.3182 1.4391
H 3.6714 1.4391 0.0356
C 0.7645 -2.1242 -0.1477
C -1.5291 1.4109 1.9150
H 1.5189 2.6416 -0.2758
O 0.3635 -1.2964 -1.2283
H -0.8319 -1.5644 1.1496
H -0.1491 0.2684 4.6171
H -2.2552 -3.3408 0.3810
C 1.5258 1.7726 0.3830
H -0.1416 2.6382 -2.0137
C -2.0617 1.2432 4.5832
H 0.4030 0.0648 0.8357
C 2.3673 0.1688 -1.1840
H -1.5243 0.6427 -3.7973
H 2.8169 -0.8176 -1.2870
H 2.7242 0.7679 -2.0177
C 2.7381 0.8848 0.1187
C 0.2754 0.5807 -2.6277
H 0.5707 0.1554 -4.7169
H -2.2272 1.1514 5.6459
H 2.8478 0.1752 0.9414
C 0.8103 0.0577 -1.2578
H 1.1759 -3.0416 -0.5762
N -0.6287 0.8279 2.6989
C -0.4291 -2.4891 0.7168
H -1.6414 -2.5602 -0.9073
S -1.2643 1.5167 0.1741

Rotational constants (GHz): 0.393, 0.221, 0.187

C[C@H](N)CO[C@@]1(C(C)(C)C)CCC[C@H]1Sc1ccccn1, C17H28N2OS

49
C[C@H](N)CO[C@@]1(C(C)(C)C)CCC[C@H]1Sc1ccccn1 C17H28N2OS
H 3.5253 -2.4866 1.0081
H 0.0460 2.8397 -2.6946
C -1.4222 -3.5452 -0.4114
C 2.8325 -0.4438 1.0301
C -0.9637 0.6258 -0.1944
H -1.0715 -3.0389 -1.3101
C -0.1226 1.1393 2.0756
H -2.7456 1.5758 -2.0728
H 0.5407 0.5182 -3.3352
H -1.7128 1.4166 -3.4914
H -1.7283 2.5747 2.5077
H 1.0374 1.3025 0.3073
H -3.3690 -2.0309 -1.4466
H 4.5858 2.2535 1.4313
C -0.6519 1.1042 -1.6430
C -0.1657 2.5565 -1.6631
C -2.0006 -1.3900 0.7544
C -2.5207 -2.7332 0.2539
H 0.7311 1.4918 2.6517
H -0.5696 -3.6692 0.2557
C 5.1205 -1.0759 1.3209
S 1.1770 -0.9778 0.7492
C 4.3944 1.1918 1.3446
H -2.2357 -0.0239 -2.6138
C 0.3078 0.6046 0.7129
H 1.3945 0.3589 -1.8019
H -0.9125 3.2515 -1.2804
H -1.8038 -4.5246 -0.6910
H 0.1600 -0.8220 -2.2438
H 6.4408 0.6153 1.6086
H 0.7542 2.6952 -1.0951
H -0.6292 0.3614 2.6504
H -0.5540 3.1018 1.3046
C 5.4286 0.2794 1.4425
C 0.4273 0.2319 -2.2883
H -4.4166 -2.1289 -0.2146
H -2.7417 1.0256 0.9797
H 5.8957 -1.8261 1.3870
H -2.8158 -0.8612 1.2591
H -1.1998 -1.5515 1.4836
N 3.1127 0.8504 1.1440
C 3.8088 -1.4486 1.1118
C -1.1049 2.2375 1.6810
C -1.9182 1.5954 0.5543
H -2.8759 -3.2758 1.1341
H -2.3618 2.3274 -0.1150
C -1.9178 1.0097 -2.5004
N -3.6498 -2.6128 -0.6659
O -1.5395 -0.6697 -0.3713

Rotational constants (GHz): 0.425, 0.198, 0.169